# Conformers (computed, isolated molecules, atoms numbered as in the SMILES, hydrogens last, machine-learned potential, ±0.1 kcal/mol)

## CN(c1cnn[nH]1)[C@@H]1CC[C@@H]1S(N)(=O)=O

conformer: shape, energy above the lowest (kcal/mol)
- 1: C1-N2-C3-C4 -20°; C1-N2-C8-C9 -45°; C10-C11-S12-N13 69°; C11-S12-N13-H27 -119°; hydrogen bond N7-H···O14 1.90 Å, 0.00
- 2: C1-N2-C3-C4 -12°; C1-N2-C8-C9 -47°; C10-C11-S12-N13 -67°; C11-S12-N13-H27 79°; hydrogen bond N7-H···O15 1.85 Å, 0.05
- 3: C1-N2-C3-C4 -7°; C1-N2-C8-C9 -35°; C10-C11-S12-N13 -168°; C11-S12-N13-H27 98°, 0.87
- 4: C1-N2-C3-C4 24°; C1-N2-C8-C9 -121°; C10-C11-S12-N13 -157°; C11-S12-N13-H27 -146°; hydrogen bond N7-H···O14 1.90 Å, 2.08
- 5: C1-N2-C3-C4 42°; C1-N2-C8-C9 -142°; C10-C11-S12-N13 77°; C11-S12-N13-H27 -124°; hydrogen bond N7-H···O15 2.01 Å, 2.82

## CN(c1cnn[nH]1)[C@@H]1CC[C@H]1S(N)(=O)=O

- 1: C1-N2-C3-C4 -10°; C1-N2-C8-C9 40°; C10-C11-S12-N13 -169°; C11-S12-N13-H27 74°; hydrogen bond N7-H···O14 2.17 Å, 0.00
- 2: C1-N2-C3-C4 52°; C1-N2-C8-C9 -66°; C10-C11-S12-N13 -76°; C11-S12-N13-H27 123°; hydrogen bond N7-H···O15 1.93 Å, 1.23
- 3: C1-N2-C3-C4 115°; C1-N2-C8-C9 172°; C10-C11-S12-N13 -61°; C11-S12-N13-H27 -119°, 2.12
- 4: C1-N2-C3-C4 47°; C1-N2-C8-C9 -63°; C10-C11-S12-N13 170°; C11-S12-N13-H27 111°, 2.28
- 5: C1-N2-C3-C4 122°; C1-N2-C8-C9 168°; C10-C11-S12-N13 56°; C11-S12-N13-H27 -116°, 2.69

## CN(c1cnn[nH]1)[C@@H]1CO[C@@H](C(C)(C)C)c2n[nH]cc21

- 1: C1-N2-C3-C4 -6°; C1-N2-C8-C9 -81°; O10-C11-C12-C13 68°, 0.00
- 2: C1-N2-C3-C4 5°; C1-N2-C8-C9 -149°; O10-C11-C12-C13 -164°; hydrogen bond N7-H···O10 1.88 Å, 0.85
- 3: C1-N2-C3-C4 -3°; C1-N2-C8-C9 66°; O10-C11-C12-C13 -52°, 1.34

## CN(c1cnn[nH]1)[C@@H]1CO[C@H](C(C)(C)C)c2n[nH]cc21

- 1: C1-N2-C3-C4 161°; C1-N2-C8-C9 62°; O10-C11-C12-C13 -68°, 0.00
- 2: C1-N2-C3-C4 -65°; C1-N2-C8-C9 -69°; O10-C11-C12-C13 -67°; hydrogen bond N7-H···O10 1.89 Å, 0.07
- 3: C1-N2-C3-C4 -163°; C1-N2-C8-C9 68°; O10-C11-C12-C13 -67°, 0.41
- 4: C1-N2-C3-C4 19°; C1-N2-C8-C9 -169°; O10-C11-C12-C13 168°; hydrogen bond N7-H···O10 2.11 Å, 0.75
- 5: C1-N2-C3-C4 2°; C1-N2-C8-C9 64°; O10-C11-C12-C13 -68°, 1.03

## CN(c1cnn[nH]1)c1nnc(OCB(O)O)[nH]1

- 1: C1-N2-C3-C4 2°; C1-N2-C8-N9 180°; N10-C11-O12-C13 -13°; C11-O12-C13-B14 73°; O12-C13-B14-O15 126°; hydrogen bond N7-H···N9 2.05 Å; hydrogen bond O16-H···N10 1.86 Å, 0.00
- 2: C1-N2-C3-C4 -4°; C1-N2-C8-N9 -177°; N10-C11-O12-C13 5°; C11-O12-C13-B14 58°; O12-C13-B14-O15 35°; hydrogen bond N7-H···N9 2.03 Å, 3.48
- 3: C1-N2-C3-C4 -5°; C1-N2-C8-N9 -177°; N10-C11-O12-C13 3°; C11-O12-C13-B14 59°; O12-C13-B14-O15 -157°; hydrogen bond N7-H···N9 2.03 Å, 5.49
- 4: C1-N2-C3-C4 -3°; C1-N2-C8-N9 -179°; N10-C11-O12-C13 0°; C11-O12-C13-B14 179°; O12-C13-B14-O15 0°; hydrogen bond N7-H···N9 2.03 Å, 7.05
- 5: C1-N2-C3-C4 156°; C1-N2-C8-N9 -16°; N10-C11-O12-C13 -2°; C11-O12-C13-B14 71°; O12-C13-B14-O15 -157°, 9.75

## CN(c1cnnc(C(=O)O)c1)c1nccc2c1CC2

- 1: C1-N2-C3-C4 17°; N6-C7-C8-O9 177°; C7-C8-O10-H24 1°; C1-N2-C12-N13 33°; hydrogen bond O10-H···N6 1.97 Å, 0.00
- 2: C1-N2-C3-C4 -161°; N6-C7-C8-O9 180°; C7-C8-O10-H24 0°; C1-N2-C12-N13 38°; hydrogen bond O10-H···N6 1.96 Å, 0.09
- 3: C1-N2-C3-C4 40°; N6-C7-C8-O9 177°; C7-C8-O10-H24 1°; C1-N2-C12-N13 13°; hydrogen bond O10-H···N6 1.97 Å, 0.88
- 4: C1-N2-C3-C4 144°; N6-C7-C8-O9 -180°; C7-C8-O10-H24 0°; C1-N2-C12-N13 -20°; hydrogen bond O10-H···N6 1.97 Å, 1.19
- 5: C1-N2-C3-C4 166°; N6-C7-C8-O9 -179°; C7-C8-O10-H24 0°; C1-N2-C12-N13 141°; hydrogen bond O10-H···N6 1.96 Å, 1.51